Calculated forces (±0.009 eV/Å), one bond to hydrogen stretched or pressed. Atoms in the order of the SMILES, hydrogens last

molecule	bond	relaxed length (Å)	length (Å)	force on H, away from its neighbour (eV/Å)	energy above the relaxed shape (eV)
COC(=O)[C@](N)(O)CC(N)=O	C8–H19	1.086	1.000	3.780	0.151
CC(=O)N/C=C\C(C)(C)C	C1–H13	1.085	0.954	6.594	0.380
CC/C=C/C(N)=O	C1–H8	1.090	1.417	-4.464	0.989
Cc1ccc([C@H]2COCO2)cc1	C11–H23	1.082	0.952	6.692	0.385
N#CCC(=O)/N=C\CCl	C3–H10	1.085	0.956	6.529	0.375
O=[N+]([O-])c1ccc([C@H](Br)CC(F)(F)F)cc1	C6–H18	1.081	1.189	-2.790	0.167